Conformers, computed (gas phase, atoms numbered as in the SMILES, hydrogens last, ±0.1 kcal/mol):

**COC(=O)[C@@H]1CC[C@@H](COc2onc3c2CCC3)[C@H](N(C)C)C1**

conformer  shape                                                                                                                                                           relative energy (kcal/mol)
1          C1-O2-C3-O4 1°; O2-C3-C5-C6 -164°; C7-C8-C9-O10 -58°; C8-C9-O10-C11 -75°; C9-O10-C11-O12 -9°; C3 on C5 equatorial; C9 on C8 equatorial; N20 on C19 equatorial   0.00
2          C1-O2-C3-O4 0°; O2-C3-C5-C6 64°; C7-C8-C9-O10 -56°; C8-C9-O10-C11 -76°; C9-O10-C11-O12 -6°; C3 on C5 equatorial; C9 on C8 equatorial; N20 on C19 equatorial     0.60
3          C1-O2-C3-O4 0°; O2-C3-C5-C6 62°; C7-C8-C9-O10 -57°; C8-C9-O10-C11 -78°; C9-O10-C11-O12 -4°; C3 on C5 equatorial; C9 on C8 equatorial; N20 on C19 equatorial     0.65
4          C1-O2-C3-O4 1°; O2-C3-C5-C6 -153°; C7-C8-C9-O10 64°; C8-C9-O10-C11 -102°; C9-O10-C11-O12 170°; C3 on C5 equatorial; C9 on C8 equatorial; N20 on C19 equatorial  1.46
5          C1-O2-C3-O4 1°; O2-C3-C5-C6 -156°; C7-C8-C9-O10 67°; C8-C9-O10-C11 173°; C9-O10-C11-O12 0°; C3 on C5 equatorial; C9 on C8 equatorial; N20 on C19 equatorial     2.45

**COC(=O)[C@@H]1CC[C@H](COc2onc3c2CCC3)[C@H](N(C)C)C1**

conformer  shape                                                                                                                                                     relative energy (kcal/mol)
1          C1-O2-C3-O4 -1°; O2-C3-C5-C6 -71°; C7-C8-C9-O10 54°; C8-C9-O10-C11 74°; C9-O10-C11-O12 11°; C3 on C5 equatorial; C9 on C8 axial; N20 on C19 equatorial    0.00
2          C1-O2-C3-O4 0°; O2-C3-C5-C6 59°; C7-C8-C9-O10 54°; C8-C9-O10-C11 -127°; C9-O10-C11-O12 174°; C3 on C5 equatorial; C9 on C8 axial; N20 on C19 equatorial   1.42
3          C1-O2-C3-O4 -1°; O2-C3-C5-C6 -83°; C7-C8-C9-O10 52°; C8-C9-O10-C11 72°; C9-O10-C11-O12 15°; C3 on C5 equatorial; C9 on C8 axial; N20 on C19 equatorial    3.15
4          C1-O2-C3-O4 1°; O2-C3-C5-C6 73°; C7-C8-C9-O10 51°; C8-C9-O10-C11 178°; C9-O10-C11-O12 176°; C3 on C5 equatorial; C9 on C8 axial; N20 on C19 equatorial    3.97
5          C1-O2-C3-O4 0°; O2-C3-C5-C6 74°; C7-C8-C9-O10 51°; C8-C9-O10-C11 -178°; C9-O10-C11-O12 -178°; C3 on C5 equatorial; C9 on C8 axial; N20 on C19 equatorial  3.99

**COC(=O)[C@@H]1CC[C@@](Cl)(/C=N/O)CNc2ccc(CO)nc21**

conformer  shape                                                                                                                                 relative energy (kcal/mol)
1          C1-O2-C3-O4 -1°; O2-C3-C5-C6 160°; C7-C8-C10-N11 128°; C10-N11-O12-H32 -178°; C17-C18-C19-O20 176°; hydrogen bond O20-H···N21 1.98 Å  0.00
2          C1-O2-C3-O4 0°; O2-C3-C5-C6 -35°; C7-C8-C10-N11 128°; C10-N11-O12-H32 -178°; C17-C18-C19-O20 177°; hydrogen bond O20-H···N21 1.98 Å   0.81
3          C1-O2-C3-O4 0°; O2-C3-C5-C6 166°; C7-C8-C10-N11 12°; C10-N11-O12-H32 178°; C17-C18-C19-O20 -180°; hydrogen bond O20-H···N21 1.98 Å    1.20
4          C1-O2-C3-O4 6°; O2-C3-C5-C6 -148°; C7-C8-C10-N11 122°; C10-N11-O12-H32 -179°; C17-C18-C19-O20 173°; hydrogen bond O20-H···N21 1.97 Å  2.88

**COC(=O)[C@@H]1CC[C@@](Cl)(/C=N\O)CNc2ccc(CO)nc21**

conformer  shape                                                                                                                                                                 relative energy (kcal/mol)
1          C1-O2-C3-O4 6°; O2-C3-C5-C6 -161°; C7-C8-C10-N11 -54°; C10-N11-O12-H32 -179°; C17-C18-C19-O20 -180°; hydrogen bond O20-H···N21 1.99 Å                                 0.00
2          C1-O2-C3-O4 -1°; O2-C3-C5-C6 -69°; C7-C8-C10-N11 166°; C10-N11-O12-H32 175°; C17-C18-C19-O20 177°; hydrogen bond O20-H···N21 1.98 Å                                   0.47
3          C1-O2-C3-O4 5°; O2-C3-C5-C6 -150°; C7-C8-C10-N11 68°; C10-N11-O12-H32 -179°; C17-C18-C19-O20 -180°; hydrogen bond O20-H···N21 1.97 Å                                  1.11
4          C1-O2-C3-O4 -6°; O2-C3-C5-C6 51°; C7-C8-C10-N11 68°; C10-N11-O12-H32 -178°; C17-C18-C19-O20 -178°; hydrogen bond O20-H···N21 1.98 Å                                   1.65
5          C1-O2-C3-O4 1°; O2-C3-C5-C6 157°; C7-C8-C10-N11 180°; C10-N11-O12-H32 173°; C17-C18-C19-O20 178°; hydrogen bond N14-H···O12 2.28 Å; hydrogen bond O20-H···N21 1.98 Å  2.92

**COC(=O)[C@@H]1CC[C@](Cl)(/C=N/O)CNc2ccc(CO)nc21**

conformer  shape                                                                                                                                 relative energy (kcal/mol)
1          C1-O2-C3-O4 6°; O2-C3-C5-C6 -164°; C7-C8-C10-N11 -127°; C10-N11-O12-H32 178°; C17-C18-C19-O20 180°; hydrogen bond O20-H···N21 1.98 Å  0.00
2          C1-O2-C3-O4 -4°; O2-C3-C5-C6 27°; C7-C8-C10-N11 -126°; C10-N11-O12-H32 178°; C17-C18-C19-O20 -173°; hydrogen bond O20-H···N21 1.96 Å  1.79
3          C1-O2-C3-O4 6°; O2-C3-C5-C6 -165°; C7-C8-C10-N11 -13°; C10-N11-O12-H32 -179°; C17-C18-C19-O20 -51°                                    3.80
4          C1-O2-C3-O4 2°; O2-C3-C5-C6 168°; C7-C8-C10-N11 -1°; C10-N11-O12-H32 -179°; C17-C18-C19-O20 179°; hydrogen bond O20-H···N21 1.98 Å    4.94
5          C1-O2-C3-O4 3°; O2-C3-C5-C6 -175°; C7-C8-C10-N11 -119°; C10-N11-O12-H32 180°; C17-C18-C19-O20 19°                                     5.07

**COC(=O)[C@@H]1CC[C@@](F)(C(F)(F)F)CSC1**

conformer  shape                                                   relative energy (kcal/mol)
1          C1-O2-C3-O4 -1°; O2-C3-C5-C6 -52°; C7-C8-C10-F11 -179°  0.00
2          C1-O2-C3-O4 0°; O2-C3-C5-C6 -69°; C7-C8-C10-F11 178°    1.03
3          C1-O2-C3-O4 1°; O2-C3-C5-C6 -150°; C7-C8-C10-F11 178°   1.39
4          C1-O2-C3-O4 1°; O2-C3-C5-C6 86°; C7-C8-C10-F11 58°      1.71